Bond strengths of O=[N+]([O-])c1ccc(C#CCc2cccs2)cc1, computed (isolated molecules, 298.15 K, some bonds left out, machine-learned potential, ±3 kJ/mol):

bond	radicals formed	bond dissociation enthalpy (kJ/mol)
C-H	O=[N+]([O-])c1ccc(C#C[CH]c2cccs2)cc1 + hydrogen atom, [H]	311.5
C-C	[CH2]C#Cc1ccc([N+](=O)[O-])cc1 + [c]1cccs1	387.2
C-C	[C]#Cc1ccc([N+](=O)[O-])cc1 + [CH2]c1cccs1	453.6
C-H	O=[N+]([O-])c1c[c]c(C#CCc2cccs2)cc1 + hydrogen atom, [H]	479.0
C-H	O=[N+]([O-])c1ccc(C#CCc2c[c]cs2)cc1 + hydrogen atom, [H]	482.4
C-H	O=[N+]([O-])c1ccc(C#CCc2[c]ccs2)cc1 + hydrogen atom, [H]	483.4
C-H	O=[N+]([O-])c1[c]cc(C#CCc2cccs2)cc1 + hydrogen atom, [H]	483.9
C-H	O=[N+]([O-])c1ccc(C#CCc2cc[c]s2)cc1 + hydrogen atom, [H]	492.6
C-C	O=[N+]([O-])c1cc[c]cc1 + [C]#CCc1cccs1	588.6